## Calculated conformers (isolated molecules, atoms numbered as in the SMILES, hydrogens last, from a machine-learned potential, ±0.1 kcal/mol)

### C1Cc2onnc2[C@@H]2CCCN[C@@H]2C1

conformer,shape,relative energy (kcal/mol)
1,C7 on C8 axial; C14 on C13 equatorial,0.00
2,C7 on C8 equatorial; C14 on C13 axial,1.20
3,C7 on C8 equatorial; C14 on C13 axial,3.87

### C1Cc2snc(SC3CCC3)c2C1

conformer,shape,relative energy (kcal/mol)
1,N5-C6-S7-C8 -2°; C6-S7-C8-C9 -180°,0.00
2,N5-C6-S7-C8 0°; C6-S7-C8-C9 -178°,0.02
3,N5-C6-S7-C8 -2°; C6-S7-C8-C9 -74°,0.69
4,N5-C6-S7-C8 -2°; C6-S7-C8-C9 -56°,0.96